## Enthalpies of isomers (calculated, gas phase, 298.15 K, from a machine-learned potential, ±0.016 eV)

### C7H12Si

isomer: enthalpy above the lowest of these (eV)
C#CC[C@H]1CC[C@@H]1[SiH3]: 1.173
C#CC[SiH2]CC1CC1: 0.888
C=CCC[SiH2]C#CC: 0.255
C=C(C)/C=C/C(=C)[SiH3]: 0.000

### C13H24N3O5PS

CP(C)[C@H]1CCC[C@H](S(N)(=O)=O)C[C@@](C#N)(C(=O)OCNO)C1: 0.128
CP(C)[C@H]1CCC[C@@H](S(N)(=O)=O)C[C@](C#N)(C(=O)OCNO)C1: 0.119
CP(C)[C@H]1CCC[C@H](S(N)(=O)=O)C[C@](C#N)(C(=O)OCNO)C1: 0.106
CP(C)[C@H]1CCC[C@@H](S(N)(=O)=O)C[C@@](C#N)(C(=O)OCNO)C1: 0.000

### C13H13NO

c1ccc(C[N@]2C[C@H]2c2ccco2)cc1: 0.447
C=CCOC/C=C/c1ccc(C#N)cc1: 0.351
c1ccc(C[C@H]2N[C@@H]2c2ccco2)cc1: 0.135
Cc1ccc([C@H]2N[C@@H]2c2ccco2)cc1: 0.000